# Computed reaction energies (gas phase, 298.15 K, ±0.03 eV)

| reaction | reaction enthalpy (eV) | Gibbs energy of reaction (eV) |
| --- | --- | --- |
| N#CCCc1cccc(CO)c1 + chlorine, ClCl -> N#CCC(Cl)c1cccc(CO)c1 + hydrogen chloride, Cl | -1.238 | -1.202 |
| N#CCCc1cccc(CO)c1 + nitric acid, O[N+](=O)[O-] -> N#CCCc1cc(CO)ccc1[N+](=O)[O-] + water, O | -1.272 | -1.189 |
| N#CCCc1cccc(CO)c1 + water, O -> NC(=O)CCc1cccc(CO)c1 | -0.772 | -0.283 |
| N#CCCc1cccc(CO)c1 + nitric acid, O[N+](=O)[O-] -> N#CCCc1cccc(CO)c1[N+](=O)[O-] + water, O | -1.215 | -1.110 |